Electron affinities of radicals, computed (gas phase, 298.15 K, machine-learned potential, ±0.5 kcal/mol):

{"radical": "CN([CH]C#N)C(=O)CC=O", "anion": "CN([CH-]C#N)C(=O)CC=O", "electron_affinity_kcal_per_mol": 48.4}
{"radical": "CN(CC#N)C(=O)[CH]C=O", "anion": "CN(CC#N)C(=O)[CH-]C=O", "electron_affinity_kcal_per_mol": 71.6}